Relaxed molecules, calculated positions (Å). Atoms in no particular order

{"atoms": ["C", "O", "C", "C", "F", "H", "C", "H", "C", "O", "C", "C", "F", "H", "C", "H", "H", "F", "C", "H", "H"],
 "positions": [[-1.422, 1.879, 0.24], [1.381, -3.115, 0.447], [-0.535, 3.698, -0.579], [-0.311, -0.196, 0.906], [1.931, -5.184, 0.194], [-2.368, 4.845, -0.789], [-1.866, 3.938, -0.502], [1.334, -0.891, 1.966], [1.306, -1.767, -0.062], [-0.244, 2.447, -0.132], [-1.397, 0.528, 0.758], [-2.45, 2.749, 0.035], [3.213, -3.69, -0.681], [-2.356, 0.107, 1.038], [0.773, -0.912, 1.039], [-3.488, 2.559, 0.242], [0.303, 4.283, -0.909], [1.294, -4.091, -1.551], [1.943, -3.998, -0.384], [2.308, -1.449, -0.349], [0.65, -1.741, -0.929]]}

Bonds of each atom but hydrogen, with their lengths:
C1: O10 1.360, C11 1.447, C12 1.362
O2: C9 1.443, C19 1.336
C3: C7 1.355, O10 1.360, H17 1.074
C4: C11 1.314, C15 1.306
F5: C19 1.319
C7: C3 1.355, H6 1.076, C12 1.429
C9: O2 1.443, C15 1.492, H20 1.090, H21 1.088
O10: C1 1.360, C3 1.360
C11: C1 1.447, C4 1.314, H14 1.084
C12: C1 1.362, C7 1.429, H16 1.075
F13: C19 1.340
C15: C4 1.306, H8 1.084, C9 1.492
F18: C19 1.339
C19: O2 1.336, F5 1.319, F13 1.340, F18 1.339

Double bonds: C4=C11, C4=C15
Aromatic bonds: C1:O10, C1:C12, C3:C7, C3:O10, C7:C12

SMILES: FC(F)(F)OCC=C=Cc1ccco1

Atoms in the order of the SMILES: F5, C19, F18, F13, O2, C9, C15, C4, C11, C1, C12, C7, C3, O10

---

{"atoms": ["H", "H", "C", "C", "C", "H", "C", "H", "H", "H", "C", "H", "C", "H", "H", "H", "S", "H", "N", "C"],
 "positions": [[2.072, 0.543, -2.747], [-3.494, 2.107, 1.042], [1.149, -0.865, -0.55], [-0.967, -0.222, 0.619], [1.214, -1.019, 0.804], [2.098, -1.389, 1.306], [-2.488, 1.784, 0.773], [3.034, -1.646, -1.063], [-0.138, -0.712, 2.54], [-2.303, 2.069, -0.261], [0.008, -0.656, 1.47], [-1.776, 2.316, 1.401], [2.225, -1.114, -1.565], [1.857, -1.773, -2.351], [-2.539, 0.007, 1.995], [3.085, 0.731, -1.5], [-0.404, -0.267, -1.011], [-3.082, -0.244, 0.349], [2.787, 0.073, -2.208], [-2.339, 0.274, 0.957]]}

Bonds of each atom but hydrogen, with their lengths:
C3: C5 1.364, C13 1.500, S17 1.727
C4: C11 1.365, S17 1.725, C20 1.498
C5: C3 1.364, H6 1.082, C11 1.425
C7: H2 1.090, H10 1.088, H12 1.088, C20 1.528
C11: C4 1.365, C5 1.425, H9 1.081
C13: C3 1.500, H8 1.091, H14 1.090, N19 1.462
S17: C3 1.727, C4 1.725
N19: H1 1.011, C13 1.462, H16 1.011
C20: C4 1.498, C7 1.528, H15 1.090, H18 1.091

Aromatic bonds: C3:C5, C3:S17, C4:C11, C4:S17, C5:C11

SMILES: CCc1ccc(CN)s1

Atoms in the order of the SMILES: C7, C20, C4, C11, C5, C3, C13, N19, S17